# Deprotonation enthalpies (calculated, isolated molecules, 298.15 K, ±0.5 kcal/mol)

## SC(Cl)Cc1ccc(Cl)cc1

ion formed: atom, deprotonation enthalpy (kcal/mol)
- [S-]C(Cl)Cc1ccc(Cl)cc1: S, 335.2

## NCC1CCCO1

- [NH-]CC1CCCO1: N, 394.6